**Conformers, computed (gas phase, atoms numbered as in the SMILES, hydrogens last, from a machine-learned potential, ±0.1 kcal/mol)**

**C1CC[C@@H]2CCCCS[C@H]2NC1**

conformer	shape	ΔE (kcal/mol)
1	differs in other angles	0.00
2	differs in other angles	1.46
3	differs in other angles	3.00
4	differs in other angles	3.53
5	differs in other angles	4.36

**C1CC[C@@H]2CCCN[C@@]23CC[C@@H]3OC1**

conformer	shape	ΔE (kcal/mol)
1	C3 on C4 axial; C10 on C9 axial; C12 on C9 equatorial	0.00
2	C3 on C4 axial; C10 on C9 axial; C12 on C9 equatorial	1.32
3	differs in other angles	3.26
4	differs in other angles	3.49
5	differs in other angles	3.68